# Conformers, computed (gas phase, atoms numbered as in the SMILES, hydrogens last, from a machine-learned potential, ±0.004 eV)

## O=C[C@]1(C(=O)O)CCC[C@@]2(Nc3cc[nH]n3)OCC[C@H]21

| conformer | shape | ΔE (eV) |
| --- | --- | --- |
| 1 | O1-C2-C3-C4 98°; C2-C3-C4-O5 -133°; C3-C4-O6-H22 180°; C9-C10-N11-C12 167°; C10-N11-C12-C13 -154°; C2 on C3 axial; C4 on C3 equatorial; N11 on C10 axial; O17 on C10 equatorial; C19 on C20 axial | 0.000 |
| 2 | O1-C2-C3-C4 102°; C2-C3-C4-O5 78°; C3-C4-O6-H22 177°; C9-C10-N11-C12 166°; C10-N11-C12-C13 -141°; C2 on C3 axial; C4 on C3 equatorial; N11 on C10 axial; O17 on C10 equatorial; C19 on C20 axial | 0.044 |
| 3 | O1-C2-C3-C4 106°; C2-C3-C4-O5 -131°; C3-C4-O6-H22 180°; C9-C10-N11-C12 -174°; C10-N11-C12-C13 -51°; C2 on C3 axial; C4 on C3 equatorial; N11 on C10 axial; O17 on C10 equatorial; C19 on C20 axial | 0.053 |
| 4 | O1-C2-C3-C4 -135°; C2-C3-C4-O5 -20°; C3-C4-O6-H22 -6°; C9-C10-N11-C12 49°; C10-N11-C12-C13 51°; C2 on C3 equatorial; C4 on C3 axial; N11 on C10 equatorial; O17 on C10 axial; C19 on C20 equatorial; hydrogen bond O6-H···O17 1.69 Å | 0.060 |
| 5 | O1-C2-C3-C4 112°; C2-C3-C4-O5 -133°; C3-C4-O6-H22 179°; C9-C10-N11-C12 167°; C10-N11-C12-C13 -156° | 0.097 |

## O=C[C@]1(C(=O)O)CCC[C@@]2(Nc3cc[nH]n3)OCC[C@@H]21

| conformer | shape | ΔE (eV) |
| --- | --- | --- |
| 1 | O1-C2-C3-C4 -44°; C2-C3-C4-O5 -148°; C3-C4-O6-H22 -10°; C9-C10-N11-C12 67°; C10-N11-C12-C13 -75°; C2 on C3 axial; C4 on C3 equatorial; N11 on C10 axial; O17 on C10 equatorial; C19 on C20 equatorial; hydrogen bond O6-H···O1 1.76 Å | 0.000 |
| 2 | O1-C2-C3-C4 -43°; C2-C3-C4-O5 -149°; C3-C4-O6-H22 -10°; C9-C10-N11-C12 53°; C10-N11-C12-C13 55°; C2 on C3 axial; C4 on C3 equatorial; N11 on C10 axial; O17 on C10 equatorial; C19 on C20 equatorial; hydrogen bond O6-H···O1 1.74 Å | 0.007 |
| 3 | O1-C2-C3-C4 -55°; C2-C3-C4-O5 131°; C3-C4-O6-H22 -180°; C9-C10-N11-C12 70°; C10-N11-C12-C13 -75°; C2 on C3 axial; C4 on C3 equatorial; N11 on C10 axial; O17 on C10 equatorial; C19 on C20 equatorial | 0.021 |
| 4 | O1-C2-C3-C4 -57°; C2-C3-C4-O5 132°; C3-C4-O6-H22 -179°; C9-C10-N11-C12 66°; C10-N11-C12-C13 124°; C2 on C3 axial; C4 on C3 equatorial; N11 on C10 axial; O17 on C10 equatorial; C19 on C20 equatorial | 0.037 |
| 5 | O1-C2-C3-C4 -63°; C2-C3-C4-O5 -42°; C3-C4-O6-H22 177°; C9-C10-N11-C12 67°; C10-N11-C12-C13 134°; C2 on C3 axial; C4 on C3 equatorial; N11 on C10 axial; O17 on C10 equatorial; C19 on C20 equatorial | 0.103 |

## C#CCNCC

| conformer | shape | ΔE (eV) |
| --- | --- | --- |
| 1 | C2-C3-N4-C5 -62°; C3-N4-C5-C6 177° | 0.000 |
| 2 | C2-C3-N4-C5 57°; C3-N4-C5-C6 72° | 0.026 |
| 3 | C2-C3-N4-C5 -174°; C3-N4-C5-C6 177° | 0.051 |
| 4 | C2-C3-N4-C5 71°; C3-N4-C5-C6 177° | 0.061 |
| 5 | C2-C3-N4-C5 -169°; C3-N4-C5-C6 -74° | 0.081 |

## O=C(O)C[P@H]Cc1ccco1

| conformer | shape | ΔE (eV) |
| --- | --- | --- |
| 1 | O1-C2-O3-H12 5°; O1-C2-C4-P5 -115°; C2-C4-P5-C6 42°; C4-P5-C6-C7 -66°; P5-C6-C7-C8 116° | 0.000 |
| 2 | O1-C2-O3-H12 1°; O1-C2-C4-P5 -2°; C2-C4-P5-C6 -69°; C4-P5-C6-C7 -40°; P5-C6-C7-C8 -89° | 0.011 |
| 3 | O1-C2-O3-H12 -1°; O1-C2-C4-P5 22°; C2-C4-P5-C6 48°; C4-P5-C6-C7 60°; P5-C6-C7-C8 93° | 0.022 |
| 4 | O1-C2-O3-H12 0°; O1-C2-C4-P5 19°; C2-C4-P5-C6 47°; C4-P5-C6-C7 51°; P5-C6-C7-C8 -114° | 0.026 |
| 5 | O1-C2-O3-H12 0°; O1-C2-C4-P5 109°; C2-C4-P5-C6 177°; C4-P5-C6-C7 -46°; P5-C6-C7-C8 111° | 0.035 |

## O=S(=O)(NCO)c1cccc(F)c1

| conformer | shape | ΔE (eV) |
| --- | --- | --- |
| 1 | O1-S2-N4-C5 23°; S2-N4-C5-O6 -73°; N4-C5-O6-H17 64°; O1-S2-C7-C8 -5°; hydrogen bond O6-H···O1 2.18 Å | 0.000 |
| 2 | O1-S2-N4-C5 152°; S2-N4-C5-O6 -72°; N4-C5-O6-H17 64°; O1-S2-C7-C8 -149°; hydrogen bond O6-H···O3 2.18 Å | 0.001 |
| 3 | O1-S2-N4-C5 -154°; S2-N4-C5-O6 73°; N4-C5-O6-H17 -64°; O1-S2-C7-C8 -33°; hydrogen bond O6-H···O3 2.17 Å | 0.002 |
| 4 | O1-S2-N4-C5 163°; S2-N4-C5-O6 157°; N4-C5-O6-H17 -58°; O1-S2-C7-C8 -142° | 0.177 |
| 5 | O1-S2-N4-C5 161°; S2-N4-C5-O6 59°; N4-C5-O6-H17 40°; O1-S2-C7-C8 161° | 0.196 |

## COCc1cccc(N[C@H]2S[C@H]2S(=O)(=O)c2nnco2)c1

| conformer | shape | ΔE (eV) |
| --- | --- | --- |
| 1 | C1-O2-C3-C4 180°; O2-C3-C4-C5 85°; C7-C8-N9-C10 -32°; C8-N9-C10-S11 -170°; S11-C12-S13-O14 37°; hydrogen bond N9-H···O14 2.23 Å | 0.000 |
| 2 | C1-O2-C3-C4 70°; O2-C3-C4-C5 -141°; C7-C8-N9-C10 3°; C8-N9-C10-S11 87°; S11-C12-S13-O14 -80°; hydrogen bond N9-H···O15 2.03 Å | 0.032 |
| 3 | C1-O2-C3-C4 69°; O2-C3-C4-C5 -135°; C7-C8-N9-C10 -179°; C8-N9-C10-S11 86°; S11-C12-S13-O14 55°; hydrogen bond N9-H···O14 2.02 Å | 0.052 |
| 4 | C1-O2-C3-C4 70°; O2-C3-C4-C5 -141°; C7-C8-N9-C10 -17°; C8-N9-C10-S11 -157°; S11-C12-S13-O14 47° | 0.062 |
| 5 | C1-O2-C3-C4 -180°; O2-C3-C4-C5 -104°; C7-C8-N9-C10 3°; C8-N9-C10-S11 87°; S11-C12-S13-O14 56°; hydrogen bond N9-H···O14 2.03 Å | 0.078 |